**Conformers of NCc1cc2ccccc2o1, calculated (gas phase, atoms numbered as in the SMILES, hydrogens last, ±0.1 kcal/mol)**

conformer,shape,ΔE (kcal/mol)
1,H12-N1-C2-C3 -57°; N1-C2-C3-C4 113°,0.00
2,H12-N1-C2-C3 70°; N1-C2-C3-C4 11°,0.81
3,H12-N1-C2-C3 -175°; N1-C2-C3-C4 -118°,1.29